**Isomers (computed, gas phase, 298.15 K)**

**C8H6BrF3 (±2 kJ/mol)**

isomer	ΔH relative to the lowest isomer listed (kJ/mol)
FC(F)(F)Cc1cccc(Br)c1	0
FC(F)(F)c1ccc(CBr)cc1	8
FC(F)(F)c1cccc(CBr)c1	8
Cc1ccc(C(F)(F)F)c(Br)c1	16
FC(F)(F)[C@H](Br)c1ccccc1	18
Cc1ccc(Br)c(C(F)(F)F)c1	18

**C12H12ClNO2 (±1.1 kJ/mol)**

isomer	ΔH relative to the lowest isomer listed (kJ/mol)
O=[N+]([O-])c1ccc([C@H]2CCC=C[C@@H]2Cl)cc1	0
O=[N+]([O-])c1ccc([C@H]2CCC=C[C@H]2Cl)cc1	2

**C10H13F3O (±3 kJ/mol)**

isomer	ΔH relative to the lowest isomer listed (kJ/mol)
C=C[C@H]1CC[C@H](C=O)[C@@H](C(F)(F)F)C1	0
O=C1CC[C@H](C2CC2)C[C@@H]1C(F)(F)F	13
C=CC[C@H]1C=CCC[C@@H]1OC(F)(F)F	34
C#CC[C@@H]1CC[C@@H](OC(F)(F)F)CC1	80
C=CC(C=C)C[C@H](C=C)OC(F)(F)F	133
C[C@H]1CCC[C@@H]1OCC#CC(F)(F)F	185